## Acidities, calculated (isolated molecules, 298.15 K, ±0.02 eV)

### Oc1csc(C2CC2)n1

ion formed,atom,deprotonation enthalpy (eV)
[O-]c1csc(C2CC2)n1,O,15.088

### CSC1CCC(=O)N1

ion formed,atom,deprotonation enthalpy (eV)
CSC1CCC(=O)[N-]1,N,15.316
CSC1C[CH-]C(=O)N1,C,16.033

### Clc1nn[nH]n1

ion formed,atom,deprotonation enthalpy (eV)
Clc1nn[n-]n1,N,13.984

### COC(=O)C(N)C#N

ion formed,atom,deprotonation enthalpy (eV)
COC(=O)[C-](N)C#N,C,14.793
COC(=O)C([NH-])C#N,N,16.055

### CC(=O)c1ccncc1C(C)(C)C

ion formed,atom,deprotonation enthalpy (eV)
[CH2-]C(=O)c1ccncc1C(C)(C)C,C,15.291

### C#CC1(C)CCCNC1

ion formed,atom,deprotonation enthalpy (eV)
[C-]#CC1(C)CCCNC1,C,16.238
C#CC1(C)CCC[N-]C1,N,16.719